Electron affinities of radicals, computed (gas phase, 298.15 K, ±0.5 kcal/mol)

| radical | anion | electron affinity (kcal/mol) |
| --- | --- | --- |
| CC([NH])c1ccco1 | CC([NH-])c1ccco1 | 25.4 |
| CC(=O)c1c[nH]c2cc(C[NH])ccc12 | CC(=O)c1c[nH]c2cc(C[NH-])ccc12 | 25.4 |
| N[CH]C(=O)Cc1ccccc1 | N[CH-]C(=O)Cc1ccccc1 | 30.4 |
| CC(C)(C)C1CC([NH])CCC1=O | CC(C)(C)C1CC([NH-])CCC1=O | 31.3 |
| [NH]Cc1ccnc(O)n1 | [NH-]Cc1ccnc(O)n1 | 31.8 |
| [NH]CC(=O)Cc1ccccc1 | [NH-]CC(=O)Cc1ccccc1 | 32.2 |
| CC(C)(C)[C]1CC(N)CCC1=O | CC(C)(C)[C-]1CC(N)CCC1=O | 40.0 |
| N#C[CH]C1CCSC1 | N#C[CH-]C1CCSC1 | 40.3 |
| CC(C)(C)C1CC(N)C[CH]C1=O | CC(C)(C)C1CC(N)C[CH-]C1=O | 41.9 |
| [CH2]C(=O)c1c[nH]c2cc(CN)ccc12 | [CH2-]C(=O)c1c[nH]c2cc(CN)ccc12 | 44.1 |
| COC(=O)[CH]C(C)CC(C)=O | COC(=O)[CH-]C(C)CC(C)=O | 44.3 |
| [CH2]C(=O)NC1CSNC(Cl)CC1N | [CH2-]C(=O)NC1CSNC(Cl)CC1N | 45.2 |
| COC(=O)CC(C)[CH]C(C)=O | COC(=O)CC(C)[CH-]C(C)=O | 45.9 |
| CC(=O)NC1CSNC(Cl)CC1[NH] | CC(=O)NC1CSNC(Cl)CC1[NH-] | 46.1 |
| [CH2]C(=O)CC(C)CC(=O)OC | [CH2-]C(=O)CC(C)CC(=O)OC | 47.9 |
| NCC(=O)[CH]c1ccccc1 | NCC(=O)[CH-]c1ccccc1 | 51.1 |
| [O]C(c1ccc[nH]1)C(F)(F)CN(B(O)O)c1nnno1 | [O-]C(c1ccc[nH]1)C(F)(F)CN(B(O)O)c1nnno1 | 70.7 |
| CC(=O)[N]C1CSNC(Cl)CC1N | CC(=O)[N-]C1CSNC(Cl)CC1N | 71.5 |
| CC(=O)C1=C[N]c2cc(CN)ccc21 | CC(=O)c1c[n-]c2cc(CN)ccc12 | 72.2 |
| CC(=O)[N][SiH2]CCN | CC(=O)[N-][SiH2]CCN | 74.3 |
| NCc1ccnc([O])n1 | NCc1ccnc([O-])n1 | 76.4 |
| [O]C(=O)N1CCC(c2ccccc2)CC1 | O=C([O-])N1CCC(c2ccccc2)CC1 | 78.5 |
| [O]B(O)N(CC(F)(F)C(O)c1ccc[nH]1)c1nnno1 | [O-]B(O)N(CC(F)(F)C(O)c1ccc[nH]1)c1nnno1 | 97.4 |